# Conformers (calculated, gas phase, atoms numbered as in the SMILES, hydrogens last, machine-learned potential, ±0.4 kJ/mol)

## CSC1(C(=O)O[C@H]2CN[C@@H](C(C)=O)N2)CSCSC1

conformer: shape | ΔE (kJ/mol)
1: C1-S2-C3-C4 -66°; S2-C3-C4-O5 -88°; C3-C4-O6-C7 179°; C4-O6-C7-C8 83°; N9-C10-C11-C12 -51°; S2 on C3 equatorial; C4 on C3 axial | 0.00
2: C1-S2-C3-C4 -64°; S2-C3-C4-O5 86°; C3-C4-O6-C7 -172°; C4-O6-C7-C8 71°; N9-C10-C11-C12 -28°; S2 on C3 equatorial; C4 on C3 axial | 6.82
3: C1-S2-C3-C4 174°; S2-C3-C4-O5 96°; C3-C4-O6-C7 -173°; C4-O6-C7-C8 83°; N9-C10-C11-C12 175°; S2 on C3 equatorial; C4 on C3 axial; hydrogen bond N9-H···O13 2.13 Å | 8.97

## CS[C@]1(C(=O)Oc2ncnc(N)n2)CCC[C@H](C)NC1

1: C1-S2-C3-C4 47°; S2-C3-C4-O5 -104°; C3-C4-O6-C7 -163°; C4-O6-C7-N8 63°; N10-C11-N12-H25 -173° | 0.00
2: C1-S2-C3-C4 -63°; S2-C3-C4-O5 7°; C3-C4-O6-C7 173°; C4-O6-C7-N8 -76°; N10-C11-N12-H25 174° | 2.70
3: C1-S2-C3-C4 56°; S2-C3-C4-O5 87°; C3-C4-O6-C7 175°; C4-O6-C7-N8 96°; N10-C11-N12-H25 -9° | 3.31
4: C1-S2-C3-C4 68°; S2-C3-C4-O5 -3°; C3-C4-O6-C7 -175°; C4-O6-C7-N8 78°; N10-C11-N12-H25 -175° | 7.43
5: C1-S2-C3-C4 -55°; S2-C3-C4-O5 100°; C3-C4-O6-C7 156°; C4-O6-C7-N8 -54°; N10-C11-N12-H25 173° | 7.52

## CS[C@]1(C(C)(C)C)C(C)(C)CC[C@H](CO)[C@]1(C)C(=O)c1ncsn1

1: C1-S2-C3-C4 -55°; S2-C3-C4-C5 88°; C12-C13-C14-O15 86°; C13-C14-O15-H50 -167°; C13-C16-C18-O19 10°; S2 on C3 equatorial; C4 on C3 axial; C9 on C8 equatorial; C10 on C8 axial; C14 on C13 equatorial; C17 on C16 equatorial; C18 on C16 axial | 0.00
2: C1-S2-C3-C4 -56°; S2-C3-C4-C5 88°; C12-C13-C14-O15 136°; C13-C14-O15-H50 -72°; C13-C16-C18-O19 6°; S2 on C3 equatorial; C4 on C3 axial; C9 on C8 equatorial; C10 on C8 axial; C14 on C13 equatorial; C17 on C16 equatorial; C18 on C16 axial | 1.76
3: C1-S2-C3-C4 -34°; S2-C3-C4-C5 -160°; C12-C13-C14-O15 -45°; C13-C14-O15-H50 -63°; C13-C16-C18-O19 -89°; S2 on C3 axial; C4 on C3 equatorial; C9 on C8 axial; C10 on C8 equatorial; C14 on C13 axial; C17 on C16 axial; C18 on C16 equatorial | 14.77
4: C1-S2-C3-C4 -79°; S2-C3-C4-C5 37°; C12-C13-C14-O15 173°; C13-C14-O15-H50 -53°; C13-C16-C18-O19 -124°; S2 on C3 axial; C4 on C3 equatorial; C9 on C8 axial; C10 on C8 equatorial; C14 on C13 axial; C17 on C16 axial; C18 on C16 equatorial; hydrogen bond O15-H···N24 2.03 Å | 15.71
5: C1-S2-C3-C4 47°; S2-C3-C4-C5 141°; C12-C13-C14-O15 -174°; C13-C14-O15-H50 88°; C13-C16-C18-O19 -139°; S2 on C3 axial; C4 on C3 equatorial; C9 on C8 equatorial; C10 on C8 axial; C14 on C13 axial; C17 on C16 axial; C18 on C16 equatorial | 32.08